## Enthalpies of isomers (computed, gas phase, 298.15 K)

### C9H16O2 (±0.2 kcal/mol)

isomer: ΔH relative to the lowest isomer listed (kcal/mol)
- C=CC[C@H](O)[C@@H](O)CC(=C)C: 0.0
- C=CC[C@H](O)[C@H](O)CC(=C)C: 0.1

### C19H26N4S (±0.3 kcal/mol)

- CN[C@H]1c2ncsc2C[C@@H]1CCC[C@H]1CCCc2nnccc2C1: 0.0
- CN[C@H]1c2ncsc2C[C@@H]1CCC[C@@H]1CCCc2nnccc2C1: 1.0
- CN[C@H]1c2ncsc2C[C@H]1CCC[C@H]1CCCc2nnccc2C1: 2.1
- CN[C@H]1c2ncsc2C[C@H]1CCC[C@@H]1CCCc2nnccc2C1: 5.2

### C9H17N (±0.2 kcal/mol)

- CN(C)[C@H]1C[C@@H]1C1CCC1: 0.0
- CN(C)[C@H]1C[C@H]1C1CCC1: 0.6

### C4H9N3OSi (±0.4 kcal/mol)

- C[Si](C)(C)c1nnno1: 0.0
- C[Si](C)(C)c1nnon1: 12.4

### C4H7NO4 (±0.19 kcal/mol)

- O=[N+]([O-])[C@H]1CO[C@H](O)C1: 0.0
- O=[N+]([O-])[C@H]1CO[C@@H](O)C1: 0.3

### C10H12O2 (±0.2 kcal/mol)

- C=C(/C=C/CCO)c1ccco1: 0.0
- C=C(/C=C\CCO)c1ccco1: 1.3

### C8H12S (±0.19 kcal/mol)

- C=C(C)/C=C/C(=C)SC: 0.0
- C=C(C)/C=C\C(=C)SC: 4.8

### C14H17NO3S2 (±0.3 kcal/mol)

- CC(=O)[C@H]1[C@H]2CCS[C@H]2[C@@H]1S(=O)(=O)c1ccccc1N: 0.0
- CC(=O)[C@H]1[C@H]2CCS[C@H]2[C@H]1S(=O)(=O)c1ccccc1N: 8.3
- CC(=O)[C@H]1[C@H]2CCS[C@@H]2[C@H]1S(=O)(=O)c1ccccc1N: 22.4